Bond dissociation enthalpy by substituent, computed (isolated molecules, 298.15 K, ±0.03 eV):

substituent,molecule,product,bond dissociation enthalpy (eV)
2-furyl,OC(Cc1ccncc1)c1ccco1,O[C](Cc1ccncc1)c1ccco1 + [H],3.531
4-cyanophenyl,N#Cc1ccc(C(O)Cc2ccncc2)cc1,N#Cc1ccc([C](O)Cc2ccncc2)cc1 + [H],3.589
cyano,N#CC(O)Cc1ccncc1,N#C[C](O)Cc1ccncc1 + [H],3.770
dimethylphosphino,CP(C)C(O)Cc1ccncc1,CP(C)[C](O)Cc1ccncc1 + [H],3.934
amino,NC(O)Cc1ccncc1,N[C](O)Cc1ccncc1 + [H],4.088
H,OCCc1ccncc1,O[CH]Cc1ccncc1 + [H],4.156
methoxy,COC(O)Cc1ccncc1,CO[C](O)Cc1ccncc1 + [H],4.213
acetoxy,CC(=O)OC(O)Cc1ccncc1,CC(=O)O[C](O)Cc1ccncc1 + [H],4.228